Computed weakest bonds of unstable molecules (gas phase, 298.15 K, from a machine-learned potential, ±0.5 kcal/mol):

{"molecule": "CC(=O)OOC(=O)CC(F)F", "weakest_bond": "O-O", "bond_dissociation_enthalpy_kcal_per_mol": 36.5}
{"molecule": "COCCC(=O)OO", "weakest_bond": "O-O", "bond_dissociation_enthalpy_kcal_per_mol": 46.3}
{"molecule": "O=C(C=CC1CC1)OO", "weakest_bond": "O-O", "bond_dissociation_enthalpy_kcal_per_mol": 47.2}